**Calculated tautomers (isolated molecules, 298.15 K, from a machine-learned potential, ±0.5 kcal/mol)**

tautomer A: tautomer B | ΔH (A to B) (kcal/mol) | ΔG (A to B) (kcal/mol)
Cc1cccc(OCC(=N)O)c1: Cc1cccc(OCC(N)=O)c1 | -12.2 | -12.3
Cc1cccc(OC=C(N)O)c1: Cc1cccc(OCC(N)=O)c1 | -24.9 | -24.8
NCC(=CO)c1ccco1: NCC(C=O)c1ccco1 | -1.4 | -2.0